**Bonds broken and formed, computed (gas phase, 298.15 K, bond dissociation enthalpies in kJ/mol, machine-learned potential, ±2 kJ/mol)**

CC(=O)OC(C)CCc1ccccc1 + hydrogen peroxide, OO -> CC(=O)OC(C)CCO + phenol, Oc1ccccc1
Broken: C-C in CC(=O)OC(C)CCc1ccccc1 433.2, O-O in hydrogen peroxide, OO 209.5
Formed: C-O in CC(=O)OC(C)CCO 406.9, C-O in phenol, Oc1ccccc1 465.9
ΔH = 642.7 - 872.8 = -230.1 kJ/mol

CC(=O)OC(C)CCl + ammonia, N -> CC(=O)ON + CCCCl
Broken: O-C in CC(=O)OC(C)CCl 367.6, N-H in ammonia, N 448.6
Formed: O-N in CC(=O)ON 238.4, C-H in CCCCl 408.8
ΔH = 816.2 - 647.2 = 169.0 kJ/mol